Bond dissociation enthalpies (calculated, gas phase, 298.15 K, some bonds left out, machine-learned potential, ±0.5 kcal/mol):

O=C(OCO)c1cccc([N+](=O)[O-])c1

bond,radicals formed,bond dissociation enthalpy (kcal/mol)
C-N,O=C(OCO)c1c[c]ccc1 + O=[N+][O-],72.6
C-O,[O]C(=O)c1cccc([N+](=O)[O-])c1 + [CH2]O,94.3
C-H,O=C(O[CH]O)c1cccc([N+](=O)[O-])c1 + [H],98.5
C-O,O=[C]c1cccc([N+](=O)[O-])c1 + [O]CO,100.3
C-O,[CH2]OC(=O)c1cccc([N+](=O)[O-])c1 + [OH],100.5
O-H,[O]COC(=O)c1cccc([N+](=O)[O-])c1 + [H],107.5
C-C,O=[C]OCO + O=[N+]([O-])c1c[c]ccc1,108.2
C-H,O=C(OCO)c1c[c]cc([N+](=O)[O-])c1 + [H],113.9
C-H,O=C(OCO)c1[c]ccc([N+](=O)[O-])c1 + [H],114.8
C-H,O=C(OCO)c1cc[c]c([N+](=O)[O-])c1 + [H],115.8
C-H,O=C(OCO)c1[c]c([N+](=O)[O-])ccc1 + [H],116.8

CCNc1cccc(OC)c1

bond,radicals formed,bond dissociation enthalpy (kcal/mol)
C-O,CCNc1cccc([O])c1 + [CH3],63.6
C-N,[CH2]C + COc1cccc([NH])c1,72.5
C-C,[CH3] + [CH2]Nc1cccc(OC)c1,81.2
N-H,CC[N]c1cccc(OC)c1 + [H],88.1
C-H,C[CH]Nc1cccc(OC)c1 + [H],91.0
C-H,[CH2]Oc1cccc(NCC)c1 + [H],97.4
C-N,CC[NH] + COc1c[c]ccc1,100.5
C-O,CCNc1c[c]ccc1 + C[O],101.7
C-H,[CH2]CNc1cccc(OC)c1 + [H],101.9
C-H,CCNc1c[c]cc(OC)c1 + [H],112.2
C-H,CCNc1[c]c(OC)ccc1 + [H],113.0
C-H,CCNc1cc[c]c(OC)c1 + [H],113.6
C-H,CCNc1[c]ccc(OC)c1 + [H],113.9

C#CCC1C=C1CCO

bond,radicals formed,bond dissociation enthalpy (kcal/mol)
C-C,C#CCC1C=C1[CH2] + [CH2]O,73.5
C-C,C#C[CH2] + OCCC1=C[CH]1,79.5
C-H,C#C[CH]C1C=C1CCO + [H],86.6
C-H,C#CCC1C=C1[CH]CO + [H],86.8
C-H,C#CCC1C=C1C[CH]O + [H],94.8
C-O,C#CCC1C=C1C[CH2] + [OH],96.1
C-H,C#CC[C]1C=C1CCO + [H],99.0
C-C,C#CCC1[C]=C1 + [CH2]CO,103.2
O-H,C#CCC1C=C1CC[O] + [H],106.4
C-H,C#CCC1[C]=C1CCO + [H],108.2
C-C,[C]#C + [CH2]C1C=C1CCO,121.5
C-H,[C]#CCC1C=C1CCO + [H],133.4

N#CC1CC(C(F)(F)F)OC1=O

bond,radicals formed,bond dissociation enthalpy (kcal/mol)
C-H,N#C[C]1CC(C(F)(F)F)OC1=O + [H],88.4
C-C,N#CC1C[CH]OC1=O + F[C](F)F,94.9
C-H,N#CC1C[C](C(F)(F)F)OC1=O + [H],99.5
C-H,N#CC1[CH]C(C(F)(F)F)OC1=O + [H],101.5
C-C,[C]#N + O=C1[CH]CC(C(F)(F)F)O1,109.0
C-F,N#CC1CC([C](F)F)OC1=O + [F],126.8

Fc1cc(Cc2ccccc2)no1

bond,radicals formed,bond dissociation enthalpy (kcal/mol)
C-H,Fc1cc([CH]c2ccccc2)no1 + [H],83.5
C-C,[CH2]c1cc(F)on1 + [c]1ccccc1,94.4
C-C,Fc1c[c]no1 + [CH2]c1ccccc1,97.3
C-H,Fc1cc(Cc2c[c]ccc2)no1 + [H],112.7
C-H,Fc1cc(Cc2[c]cccc2)no1 + [H],112.7
C-H,Fc1cc(Cc2cc[c]cc2)no1 + [H],113.0
C-H,Fc1[c]c(Cc2ccccc2)no1 + [H],123.0
C-F,[F] + [c]1cc(Cc2ccccc2)no1,129.1

O=[N+]([O-])C1CCCC(Cl)O1

bond,radicals formed,bond dissociation enthalpy (kcal/mol)
C-N,O=[N+][O-] + ClC1CCC[CH]O1,57.8
C-Cl,O=[N+]([O-])C1CCC[CH]O1 + [Cl],82.8
C-H,O=[N+]([O-])C1CCC[C](Cl)O1 + [H],96.1
C-H,O=[N+]([O-])C1C[CH]CC(Cl)O1 + [H],98.9
C-H,O=[N+]([O-])C1CC[CH]C(Cl)O1 + [H],99.3